Conformers, computed (gas phase, atoms numbered as in the SMILES, hydrogens last, ±0.4 kJ/mol)

O=C(C[C@@]12CCCC[C@@H]1SCc1cn[nH]c12)c1nnon1:

conformer	shape	ΔE (kJ/mol)
1	O1-C2-C3-C4 0°; C2-C3-C4-C5 61°; O1-C2-C17-N18 -1°; C3 on C4 equatorial; C16 on C4 axial; S10 on C9 equatorial; hydrogen bond N15-H···O1 2.25 Å	0.0
2	O1-C2-C3-C4 123°; C2-C3-C4-C5 180°; O1-C2-C17-N18 135°; C3 on C4 equatorial; C16 on C4 axial; S10 on C9 equatorial	7.6
3	O1-C2-C3-C4 -1°; C2-C3-C4-C5 -63°; O1-C2-C17-N18 1°; C3 on C4 equatorial; C16 on C4 axial; S10 on C9 equatorial	7.9
4	O1-C2-C3-C4 40°; C2-C3-C4-C5 40°; O1-C2-C17-N18 2°; C3 on C4 axial; C16 on C4 equatorial; S10 on C9 axial; hydrogen bond N15-H···O1 2.02 Å	9.5
5	O1-C2-C3-C4 77°; C2-C3-C4-C5 175°; O1-C2-C17-N18 -10°; C3 on C4 axial; C16 on C4 equatorial; S10 on C9 axial	11.3

O=C(C[C@@]12CCCC[C@H]1SCc1cn[nH]c12)c1nnon1:

conformer	shape	ΔE (kJ/mol)
1	O1-C2-C3-C4 -2°; C2-C3-C4-C5 60°; O1-C2-C17-N18 1°; C3 on C4 axial; C16 on C4 equatorial; S10 on C9 equatorial; hydrogen bond N15-H···O1 2.23 Å	0.0
2	O1-C2-C3-C4 -2°; C2-C3-C4-C5 60°; O1-C2-C17-N18 -179°; C3 on C4 axial; C16 on C4 equatorial; S10 on C9 equatorial; hydrogen bond N15-H···O1 2.23 Å	2.9
3	O1-C2-C3-C4 -73°; C2-C3-C4-C5 171°; O1-C2-C17-N18 13°; C3 on C4 axial; C16 on C4 equatorial; S10 on C9 equatorial	7.7

O=C(C[C@@]12CCCCCC[C@@H]1C[C@H](NO)[C@@H]2O)c1ccccn1:

conformer	shape	ΔE (kJ/mol)
1	O1-C2-C3-C4 41°; C2-C3-C4-C5 48°; C12-C13-N14-O15 82°; C13-N14-O15-H43 -128°; C13-C16-O17-H45 -169°; hydrogen bond O17-H···O1 1.83 Å	0.0
2	O1-C2-C3-C4 -82°; C2-C3-C4-C5 53°; C12-C13-N14-O15 -171°; C13-N14-O15-H43 -127°; C13-C16-O17-H45 70°; hydrogen bond O17-H···O15 2.13 Å	10.4
3	O1-C2-C3-C4 12°; C2-C3-C4-C5 64°; C12-C13-N14-O15 -62°; C13-N14-O15-H43 -60°; C13-C16-O17-H45 173°; hydrogen bond O15-H···O17 1.91 Å; hydrogen bond O17-H···O1 2.03 Å	18.7
4	O1-C2-C3-C4 -2°; C2-C3-C4-C5 -69°; C12-C13-N14-O15 162°; C13-N14-O15-H43 124°; C13-C16-O17-H45 29°	24.8
5	O1-C2-C3-C4 -77°; C2-C3-C4-C5 -70°; C12-C13-N14-O15 72°; C13-N14-O15-H43 -127°; C13-C16-O17-H45 -25°	25.8

O=C(C[C@@]12CCNCS[C@@H]1CCCO2)[C@@]12CCC[C@H]1CNCC2:

conformer	shape	ΔE (kJ/mol)
1	O1-C2-C3-C4 -22°; C2-C3-C4-C5 -69°; O1-C2-C15-C16 -73°	0.0
2	O1-C2-C3-C4 -8°; C2-C3-C4-C5 56°; O1-C2-C15-C16 108°; C3 on C4 equatorial; C5 on C4 axial; S9 on C10 equatorial; C2 on C15 axial; C16 on C15 equatorial; C18 on C19 equatorial	4.3
3	O1-C2-C3-C4 3°; C2-C3-C4-C5 64°; O1-C2-C15-C16 -75°	7.2
4	O1-C2-C3-C4 -54°; C2-C3-C4-C5 64°; O1-C2-C15-C16 -113°; C3 on C4 equatorial; C5 on C4 axial; S9 on C10 equatorial; C2 on C15 axial; C16 on C15 equatorial; C18 on C19 equatorial	14.9
5	O1-C2-C3-C4 -25°; C2-C3-C4-C5 -169°; O1-C2-C15-C16 -116°	17.8

O=C(C[C@@]12CCNCS[C@@H]1CCCO2)[C@]12CCC[C@@H]1CNCC2:

conformer	shape	ΔE (kJ/mol)
1	O1-C2-C3-C4 -6°; C2-C3-C4-C5 -64°; O1-C2-C15-C16 76°	0.0
2	O1-C2-C3-C4 -84°; C2-C3-C4-C5 37°; O1-C2-C15-C16 90°; C3 on C4 axial; C5 on C4 equatorial; S9 on C10 axial; C2 on C15 axial; C16 on C15 equatorial; C18 on C19 equatorial	6.8
3	O1-C2-C3-C4 26°; C2-C3-C4-C5 45°; O1-C2-C15-C16 119°; C3 on C4 equatorial; C5 on C4 axial; S9 on C10 equatorial; C2 on C15 axial; C16 on C15 equatorial; C18 on C19 equatorial	7.2
4	O1-C2-C3-C4 48°; C2-C3-C4-C5 162°; O1-C2-C15-C16 116°	9.0
5	O1-C2-C3-C4 49°; C2-C3-C4-C5 66°; O1-C2-C15-C16 115°; C3 on C4 axial; C5 on C4 equatorial; S9 on C10 axial; C2 on C15 axial; C16 on C15 equatorial; C18 on C19 equatorial	10.8

O=C(C[C@@]12CCNCS[C@@H]1CCCO2)[C@]12CCC[C@H]1CNCC2:

conformer	shape	ΔE (kJ/mol)
1	O1-C2-C3-C4 20°; C2-C3-C4-C5 -84°; O1-C2-C15-C16 140°	0.0
2	O1-C2-C3-C4 8°; C2-C3-C4-C5 -78°; O1-C2-C15-C16 22°; hydrogen bond N7-H···O1 2.29 Å	1.4
3	O1-C2-C3-C4 -51°; C2-C3-C4-C5 66°; O1-C2-C15-C16 122°	1.7
4	O1-C2-C3-C4 105°; C2-C3-C4-C5 87°; O1-C2-C15-C16 151°	11.5